Conformers, computed (gas phase, atoms numbered as in the SMILES, hydrogens last, from a machine-learned potential, ±0.4 kJ/mol)

**COCNC(=O)NCN**

conformer	shape	ΔE (kJ/mol)
1	C1-O2-C3-N4 -66°; O2-C3-N4-C5 -74°; C3-N4-C5-O6 -163°; N4-C5-N7-C8 173°; C5-N7-C8-N9 -65°; hydrogen bond N7-H···O2 2.21 Å	0.00
2	C1-O2-C3-N4 -67°; O2-C3-N4-C5 -74°; C3-N4-C5-O6 -160°; N4-C5-N7-C8 174°; C5-N7-C8-N9 74°; hydrogen bond N7-H···O2 2.18 Å	1.94
3	C1-O2-C3-N4 70°; O2-C3-N4-C5 -105°; C3-N4-C5-O6 0°; N4-C5-N7-C8 -28°; C5-N7-C8-N9 75°; hydrogen bond N4-H···N9 2.10 Å	5.80
4	C1-O2-C3-N4 180°; O2-C3-N4-C5 -71°; C3-N4-C5-O6 -172°; N4-C5-N7-C8 175°; C5-N7-C8-N9 -65°; hydrogen bond N7-H···O2 2.22 Å	6.56
5	C1-O2-C3-N4 67°; O2-C3-N4-C5 75°; C3-N4-C5-O6 162°; N4-C5-N7-C8 -173°; C5-N7-C8-N9 -170°; hydrogen bond N7-H···O2 2.23 Å	11.86

**COCNC(=O)NCO**

conformer	shape	ΔE (kJ/mol)
1	C1-O2-C3-N4 70°; O2-C3-N4-C5 -96°; C3-N4-C5-O6 -8°; N4-C5-N7-C8 172°; C5-N7-C8-O9 -64°	0.00
2	C1-O2-C3-N4 179°; O2-C3-N4-C5 -69°; C3-N4-C5-O6 -175°; N4-C5-N7-C8 177°; C5-N7-C8-O9 -62°; hydrogen bond N7-H···O2 2.23 Å; hydrogen bond O9-H···O6 2.22 Å	3.67
3	C1-O2-C3-N4 71°; O2-C3-N4-C5 -96°; C3-N4-C5-O6 -6°; N4-C5-N7-C8 22°; C5-N7-C8-O9 -75°; hydrogen bond N4-H···O9 2.16 Å	7.77
4	C1-O2-C3-N4 -176°; O2-C3-N4-C5 86°; C3-N4-C5-O6 20°; N4-C5-N7-C8 176°; C5-N7-C8-O9 -64°; hydrogen bond O9-H···O6 2.28 Å	8.29
5	C1-O2-C3-N4 -70°; O2-C3-N4-C5 103°; C3-N4-C5-O6 3°; N4-C5-N7-C8 25°; C5-N7-C8-O9 -77°; hydrogen bond N4-H···O9 2.17 Å	9.64

**COCNC(=O)NN(C)C**

conformer	shape	ΔE (kJ/mol)
1	C1-O2-C3-N4 71°; O2-C3-N4-C5 -100°; C3-N4-C5-O6 -3°; N4-C5-N7-N8 -22°; C5-N7-N8-C9 146°	0.00
2	C1-O2-C3-N4 -176°; O2-C3-N4-C5 86°; C3-N4-C5-O6 18°; N4-C5-N7-N8 25°; C5-N7-N8-C9 89°	6.13
3	C1-O2-C3-N4 67°; O2-C3-N4-C5 83°; C3-N4-C5-O6 12°; N4-C5-N7-N8 -18°; C5-N7-N8-C9 145°	8.40
4	C1-O2-C3-N4 66°; O2-C3-N4-C5 75°; C3-N4-C5-O6 159°; N4-C5-N7-N8 -175°; C5-N7-N8-C9 -69°; hydrogen bond N7-H···O2 2.19 Å	17.75

**COCNC(=O)NOC(F)(F)F**

conformer	shape	ΔE (kJ/mol)
1	C1-O2-C3-N4 69°; O2-C3-N4-C5 -100°; C3-N4-C5-O6 -7°; N4-C5-N7-O8 25°; C5-N7-O8-C9 -127°	0.00
2	C1-O2-C3-N4 -71°; O2-C3-N4-C5 102°; C3-N4-C5-O6 2°; N4-C5-N7-O8 28°; C5-N7-O8-C9 -126°	0.50
3	C1-O2-C3-N4 179°; O2-C3-N4-C5 178°; C3-N4-C5-O6 1°; N4-C5-N7-O8 26°; C5-N7-O8-C9 -127°	16.33

**COCNC(=O)NP(C)C**

conformer	shape	ΔE (kJ/mol)
1	C1-O2-C3-N4 -69°; O2-C3-N4-C5 98°; C3-N4-C5-O6 8°; N4-C5-N7-P8 0°; C5-N7-P8-C9 132°	0.00
2	C1-O2-C3-N4 -175°; O2-C3-N4-C5 86°; C3-N4-C5-O6 17°; N4-C5-N7-P8 6°; C5-N7-P8-C9 -129°	7.10
3	C1-O2-C3-N4 -67°; O2-C3-N4-C5 -84°; C3-N4-C5-O6 -11°; N4-C5-N7-P8 -4°; C5-N7-P8-C9 129°	7.69
4	C1-O2-C3-N4 178°; O2-C3-N4-C5 -74°; C3-N4-C5-O6 -165°; N4-C5-N7-P8 -176°; C5-N7-P8-C9 -50°; hydrogen bond N7-H···O2 2.18 Å	10.76
5	C1-O2-C3-N4 178°; O2-C3-N4-C5 -73°; C3-N4-C5-O6 -169°; N4-C5-N7-P8 -177°; C5-N7-P8-C9 -179°; hydrogen bond N7-H···O2 2.23 Å	17.77

**COCNC(=O)NS(C)(=O)=O**

conformer	shape	ΔE (kJ/mol)
1	C1-O2-C3-N4 72°; O2-C3-N4-C5 -101°; C3-N4-C5-O6 -2°; N4-C5-N7-S8 -24°; C5-N7-S8-C9 -66°; hydrogen bond N4-H···O10 2.01 Å	0.00
2	C1-O2-C3-N4 177°; O2-C3-N4-C5 -86°; C3-N4-C5-O6 -18°; N4-C5-N7-S8 -36°; C5-N7-S8-C9 -58°; hydrogen bond N4-H···O10 2.01 Å	3.40
3	C1-O2-C3-N4 -68°; O2-C3-N4-C5 -79°; C3-N4-C5-O6 -11°; N4-C5-N7-S8 17°; C5-N7-S8-C9 70°; hydrogen bond N4-H···O10 1.99 Å	5.42
4	C1-O2-C3-N4 -66°; O2-C3-N4-C5 -68°; C3-N4-C5-O6 -163°; N4-C5-N7-S8 164°; C5-N7-S8-C9 69°; hydrogen bond N7-H···O2 2.09 Å	14.04
5	C1-O2-C3-N4 -72°; O2-C3-N4-C5 99°; C3-N4-C5-O6 7°; N4-C5-N7-S8 -157°; C5-N7-S8-C9 -71°	15.83